Enthalpies of homolysis of CCC=CC(=O)CC=O (calculated, gas phase, 298.15 K, machine-learned potential, ±0.02 eV):

bond	radicals formed	enthalpy of homolysis (eV)
C-H	CCC=[C]C(=O)CC=O + hydrogen atom ([H])	4.854
C-H	CC[C]=CC(=O)CC=O + hydrogen atom ([H])	4.665
C-H	[CH2]CC=CC(=O)CC=O + hydrogen atom ([H])	4.428
C-C	ethyl radical ([CH2]C) + [CH]=CC(=O)CC=O	4.414
C-C	[CH]=CCC + O=[C]CC=O	4.276
C-H	CCC=CC(=O)[CH]C=O + hydrogen atom ([H])	3.920
C-H	CCC=CC(=O)C[C]=O + hydrogen atom ([H])	3.897
C-H	C[CH]C=CC(=O)CC=O + hydrogen atom ([H])	3.582
C-C	[CH2]C(=O)C=CCC + formyl radical ([CH]=O)	3.325
C-C	CCC=C[C]=O + [CH2]C=O	3.256
C-C	methyl radical ([CH3]) + [CH2]C=CC(=O)CC=O	3.165